Electron affinities of radicals, calculated (isolated molecules, 298.15 K, ±1.9 kJ/mol)

| radical | anion | electron affinity (kJ/mol) |
| --- | --- | --- |
| COC=NCC[NH] | COC=NCC[NH-] | 91 |
| COC(=O)[CH]N=CN | COC(=O)[CH-]N=CN | 143 |
| COC(=O)[CH]N=Cc1ccco1 | COC(=O)[CH-]N=Cc1ccco1 | 183 |
| COC(=O)CN=C[NH] | COC(=O)CN=C[NH-] | 225 |